## Computed acidities of CC(=O)c1cc2cccc(C=O)c2[nH]1 (isolated molecules, 298.15 K, from a machine-learned potential, ±2 kJ/mol)

ion formed                        atom  deprotonation enthalpy (kJ/mol)
CC(=O)c1cc2cccc(C=O)c2[n-]1       N     1412
[CH2-]C(=O)c1cc2cccc(C=O)c2[nH]1  C     1484